Conformers, computed (gas phase, atoms numbered as in the SMILES, hydrogens last, machine-learned potential, ±0.004 eV)

**CC(C)(C)OC[P@@](CNO)c1ccccn1**

| conformer | shape | energy above the lowest (eV) |
| --- | --- | --- |
| 1 | C1-C2-O5-C6 -67°; C2-O5-C6-P7 150°; O5-C6-P7-C8 -175°; C6-P7-C8-N9 34°; P7-C8-N9-O10 172°; hydrogen bond N9-H···N16 2.15 Å | 0.000 |
| 2 | C1-C2-O5-C6 -69°; C2-O5-C6-P7 171°; O5-C6-P7-C8 174°; C6-P7-C8-N9 46°; P7-C8-N9-O10 177°; hydrogen bond N9-H···N16 2.25 Å | 0.002 |
| 3 | C1-C2-O5-C6 -67°; C2-O5-C6-P7 173°; O5-C6-P7-C8 -51°; C6-P7-C8-N9 -178°; P7-C8-N9-O10 55° | 0.034 |
| 4 | C1-C2-O5-C6 -58°; C2-O5-C6-P7 108°; O5-C6-P7-C8 70°; C6-P7-C8-N9 51°; P7-C8-N9-O10 -177°; hydrogen bond N9-H···N16 2.21 Å | 0.078 |
| 5 | C1-C2-O5-C6 -175°; C2-O5-C6-P7 -178°; O5-C6-P7-C8 -170°; C6-P7-C8-N9 -79°; P7-C8-N9-O10 -170° | 0.095 |

**CC(C)(C)OCc1c(C#N)nnnc1CN**

| conformer | shape | energy above the lowest (eV) |
| --- | --- | --- |
| 1 | C1-C2-O5-C6 69°; C2-O5-C6-C7 -168°; O5-C6-C7-C8 99°; N13-C14-C15-N16 105°; C14-C15-N16-H30 -69° | 0.000 |
| 2 | C1-C2-O5-C6 -177°; C2-O5-C6-C7 -171°; O5-C6-C7-C8 89°; N13-C14-C15-N16 105°; C14-C15-N16-H30 175° | 0.002 |
| 3 | C1-C2-O5-C6 55°; C2-O5-C6-C7 -98°; O5-C6-C7-C8 128°; N13-C14-C15-N16 113°; C14-C15-N16-H30 -77° | 0.009 |
| 4 | C1-C2-O5-C6 -176°; C2-O5-C6-C7 -172°; O5-C6-C7-C8 111°; N13-C14-C15-N16 8°; C14-C15-N16-H30 58° | 0.020 |
| 5 | C1-C2-O5-C6 -69°; C2-O5-C6-C7 -97°; O5-C6-C7-C8 130°; N13-C14-C15-N16 27°; C14-C15-N16-H30 -51° | 0.023 |